Enthalpies of homolysis, calculated (gas phase, 298.15 K, some bonds left out, ±0.5 kcal/mol):

**CS(=O)C(=S)CC#N**

| bond | radicals formed | enthalpy of homolysis (kcal/mol) |
| --- | --- | --- |
| C-S | C[S]=O + N#CC[C]=S | 47.6 |
| C-S | methyl radical, [CH3] + N#CCC(=S)[S]=O | 49.5 |
| C-C | CS(=O)[C]=S + [CH2]C#N | 75.0 |
| C-H | CS(=O)C(=S)[CH]C#N + hydrogen atom, [H] | 82.3 |
| C-C | [CH2]C(=S)S(C)=O + [C]#N | 96.6 |
| C-H | [CH2]S(=O)C(=S)CC#N + hydrogen atom, [H] | 101.6 |

**CC(COC(F)(F)F)OC(=O)Cc1ccccc1**

| bond | radicals formed | enthalpy of homolysis (kcal/mol) |
| --- | --- | --- |
| C-C | CC(COC(F)(F)F)O[C]=O + benzyl radical, [CH2]c1ccccc1 | 81.4 |
| C-H | CC(COC(F)(F)F)OC(=O)[CH]c1ccccc1 + hydrogen atom, [H] | 84.4 |
| C-C | C[CH]OC(=O)Cc1ccccc1 + [CH2]OC(F)(F)F | 89.6 |
| C-O | C[CH]COC(F)(F)F + [O]C(=O)Cc1ccccc1 | 90.2 |
| C-C | methyl radical, [CH3] + O=C(Cc1ccccc1)O[CH]COC(F)(F)F | 90.6 |
| C-H | C[C](COC(F)(F)F)OC(=O)Cc1ccccc1 + hydrogen atom, [H] | 98.5 |
| C-C | [CH2]C(=O)OC(C)COC(F)(F)F + phenyl radical, [c]1ccccc1 | 98.6 |
| C-O | [CH2]C(C)OC(=O)Cc1ccccc1 + [O]C(F)(F)F | 99.0 |
| C-H | CC([CH]OC(F)(F)F)OC(=O)Cc1ccccc1 + hydrogen atom, [H] | 99.6 |
| C-O | CC([O])COC(F)(F)F + O=[C]Cc1ccccc1 | 101.3 |
| C-H | [CH2]C(COC(F)(F)F)OC(=O)Cc1ccccc1 + hydrogen atom, [H] | 103.4 |
| C-O | CC(C[O])OC(=O)Cc1ccccc1 + F[C](F)F | 104.3 |
| C-H | CC(COC(F)(F)F)OC(=O)Cc1c[c]ccc1 + hydrogen atom, [H] | 111.9 |
| C-H | CC(COC(F)(F)F)OC(=O)Cc1[c]cccc1 + hydrogen atom, [H] | 112.9 |
| C-H | CC(COC(F)(F)F)OC(=O)Cc1cc[c]cc1 + hydrogen atom, [H] | 112.9 |
| C-F | CC(CO[C](F)F)OC(=O)Cc1ccccc1 + fluorine atom, [F] | 128.2 |

**COC(C)(O)[SiH3]**

| bond | radicals formed | enthalpy of homolysis (kcal/mol) |
| --- | --- | --- |
| C-Si | CO[C](C)O + [SiH3] | 74.9 |
| C-O | methoxy radical, C[O] + C[C](O)[SiH3] | 80.9 |
| C-C | CO[C](O)[SiH3] + methyl radical, [CH3] | 83.3 |
| C-O | CO[C](C)[SiH3] + hydroxyl radical, [OH] | 90.2 |
| Si-H | COC(C)(O)[SiH2] + hydrogen atom, [H] | 92.7 |
| C-H | [CH2]OC(C)(O)[SiH3] + hydrogen atom, [H] | 96.0 |
| C-H | [CH2]C(O)([SiH3])OC + hydrogen atom, [H] | 101.1 |

**C=Cc1ccc2cc(C=O)oc2c1**

| bond | radicals formed | enthalpy of homolysis (kcal/mol) |
| --- | --- | --- |
| C-H | C=Cc1ccc2cc([C]=O)oc2c1 + hydrogen atom, [H] | 91.4 |
| C-H | C=[C]c1ccc2cc(C=O)oc2c1 + hydrogen atom, [H] | 101.8 |
| C-C | C=Cc1ccc2c[c]oc2c1 + formyl radical, [CH]=O | 105.4 |
| C-H | [CH]=Cc1ccc2cc(C=O)oc2c1 + hydrogen atom, [H] | 110.9 |
| C-H | C=Cc1[c]cc2cc(C=O)oc2c1 + hydrogen atom, [H] | 112.8 |
| C-H | C=Cc1c[c]c2cc(C=O)oc2c1 + hydrogen atom, [H] | 113.7 |
| C-H | C=Cc1[c]c2oc(C=O)cc2cc1 + hydrogen atom, [H] | 115.2 |
| C-C | vinyl radical, [CH]=C + O=Cc1cc2cc[c]cc2o1 | 116.5 |
| C-H | C=Cc1ccc2[c]c(C=O)oc2c1 + hydrogen atom, [H] | 120.8 |

**C=CCNC(=O)c1cccc(C)c1**

| bond | radicals formed | enthalpy of homolysis (kcal/mol) |
| --- | --- | --- |
| C-H | C=C[CH]NC(=O)c1cccc(C)c1 + hydrogen atom, [H] | 79.0 |
| C-N | allyl radical, [CH2]C=C + Cc1cccc(C([NH])=O)c1 | 79.5 |
| C-H | [CH2]c1cccc(C(=O)NCC=C)c1 + hydrogen atom, [H] | 89.9 |
| C-C | vinyl radical, [CH]=C + [CH2]NC(=O)c1cccc(C)c1 | 93.3 |
| C-N | C=CC[NH] + Cc1cccc([C]=O)c1 | 96.3 |
| C-C | C=CCN[C]=O + Cc1c[c]ccc1 | 101.1 |
| C-C | C=CCNC(=O)c1c[c]ccc1 + methyl radical, [CH3] | 103.5 |
| N-H | C=CC[N]C(=O)c1cccc(C)c1 + hydrogen atom, [H] | 106.2 |
| C-H | C=[C]CNC(=O)c1cccc(C)c1 + hydrogen atom, [H] | 109.3 |
| C-H | C=CCNC(=O)c1[c]c(C)ccc1 + hydrogen atom, [H] | 110.7 |
| C-H | [CH]=CCNC(=O)c1cccc(C)c1 + hydrogen atom, [H] | 111.0 |
| C-H | C=CCNC(=O)c1[c]ccc(C)c1 + hydrogen atom, [H] | 111.1 |
| C-H | C=CCNC(=O)c1c[c]cc(C)c1 + hydrogen atom, [H] | 112.7 |
| C-H | C=CCNC(=O)c1cc[c]c(C)c1 + hydrogen atom, [H] | 112.7 |

**CCCNC(=O)C(N)C#N**

| bond | radicals formed | enthalpy of homolysis (kcal/mol) |
| --- | --- | --- |
| C-C | CCCN[C]=O + N#C[CH]N | 70.1 |
| C-H | CCCNC(=O)[C](N)C#N + hydrogen atom, [H] | 73.4 |
| C-N | CCCNC(=O)[CH]C#N + amino radical, [NH2] | 75.1 |
| C-C | ethyl radical, [CH2]C + [CH2]NC(=O)C(N)C#N | 83.1 |
| C-C | methyl radical, [CH3] + [CH2]CNC(=O)C(N)C#N | 90.6 |
| C-H | CC[CH]NC(=O)C(N)C#N + hydrogen atom, [H] | 93.7 |
| C-N | [CH2]CC + N#CC(N)C([NH])=O | 99.3 |
| C-H | C[CH]CNC(=O)C(N)C#N + hydrogen atom, [H] | 99.4 |
| C-N | CCC[NH] + N#CC(N)[C]=O | 100.7 |
| C-H | [CH2]CCNC(=O)C(N)C#N + hydrogen atom, [H] | 101.6 |
| N-H | CCCNC(=O)C([NH])C#N + hydrogen atom, [H] | 102.4 |
| C-C | CCCNC(=O)[CH]N + [C]#N | 103.9 |
| N-H | CCC[N]C(=O)C(N)C#N + hydrogen atom, [H] | 108.5 |

**NC(=O)c1ncn[nH]1**

| bond | radicals formed | enthalpy of homolysis (kcal/mol) |
| --- | --- | --- |
| C-N | amino radical, [NH2] + O=[C]c1ncn[nH]1 | 106.7 |
| C-C | N[C]=O + [c]1ncn[nH]1 | 110.7 |
| N-H | NC(=O)C1=NC=N[N]1 + hydrogen atom, [H] | 114.7 |
| N-H | [NH]C(=O)c1ncn[nH]1 + hydrogen atom, [H] | 117.3 |
| C-H | NC(=O)c1n[c]n[nH]1 + hydrogen atom, [H] | 119.3 |

**FCCCc1ccccc1**

| bond | radicals formed | enthalpy of homolysis (kcal/mol) |
| --- | --- | --- |
| C-C | [CH2]CF + benzyl radical, [CH2]c1ccccc1 | 78.8 |
| C-H | FCC[CH]c1ccccc1 + hydrogen atom, [H] | 88.9 |
| C-C | [CH2]F + [CH2]Cc1ccccc1 | 93.0 |
| C-H | F[CH]CCc1ccccc1 + hydrogen atom, [H] | 99.9 |
| C-H | FC[CH]Cc1ccccc1 + hydrogen atom, [H] | 100.4 |
| C-C | [CH2]CCF + phenyl radical, [c]1ccccc1 | 103.3 |
| C-H | FCCCc1[c]cccc1 + hydrogen atom, [H] | 112.4 |
| C-H | FCCCc1c[c]ccc1 + hydrogen atom, [H] | 112.5 |
| C-H | FCCCc1cc[c]cc1 + hydrogen atom, [H] | 112.9 |
| C-F | fluorine atom, [F] + [CH2]CCc1ccccc1 | 113.7 |